Computed isomers (isolated molecules, 298.15 K, machine-learned potential, ±0.3 kcal/mol)

**C12H24N2O**

isomer	enthalpy above the lowest of these (kcal/mol)
CCO[C@@H]1CNCCC[C@H]2CCNC[C@H]21	0.0
CCO[C@@H]1CNCCC[C@@H]2CCNC[C@H]21	0.4
CCO[C@@H]1CNCCC[C@H]2CCNC[C@@H]21	2.7
CCO[C@@H]1CNCCC[C@@H]2CCNC[C@@H]21	3.4

**C15H15F3N4O2**

isomer	enthalpy above the lowest of these (kcal/mol)
O=C(N[C@@H]1CCC[C@H](OC(F)(F)F)C1)c1cnc2cccnc2n1	0.0
O=C(N[C@@H]1CCC[C@@H](OC(F)(F)F)C1)c1cnc2cccnc2n1	0.3

**C14H19NO**

isomer	enthalpy above the lowest of these (kcal/mol)
CC(=O)N[C@@H]1CCCC[C@H]1c1ccccc1	0.0
CC(=O)N[C@@H]1CCCC[C@@H]1c1ccccc1	1.8

**C9H9ClN2O**

isomer	enthalpy above the lowest of these (kcal/mol)
Nc1ccc([C@@H]2C(=O)N[C@H]2Cl)cc1	0.0
Nc1ccc([C@@H]2C(=O)N[C@@H]2Cl)cc1	0.9